Bond strengths (computed, gas phase, 298.15 K, from a machine-learned potential, ±2 kJ/mol):

CC(C)(CC1CC1)S(C)(=O)=O:

bond: radicals formed | bond dissociation enthalpy (kJ/mol)
C-C: methyl radical, [CH3] + C[C](CC1CC1)S(C)(=O)=O | 359.9
C-C: C[C](C)S(C)(=O)=O + [CH2]C1CC1 | 349.6
C-C: [CH2]C(C)(C)S(C)(=O)=O + [CH]1CC1 | 405.6
C-S: C[C](C)CC1CC1 + C[S](=O)=O | 294.0
C-S: CC(C)(CC1CC1)[S](=O)=O + methyl radical, [CH3] | 287.1
C-H: [CH2]C(C)(CC1CC1)S(C)(=O)=O + hydrogen atom, [H] | 422.5
C-H: CC(C)([CH]C1CC1)S(C)(=O)=O + hydrogen atom, [H] | 395.7
C-H: CC(C)(C[C]1CC1)S(C)(=O)=O + hydrogen atom, [H] | 442.7
C-H: CC(C)(CC1[CH]C1)S(C)(=O)=O + hydrogen atom, [H] | 455.7
C-H: [CH2]S(=O)(=O)C(C)(C)CC1CC1 + hydrogen atom, [H] | 436.3

CC(C)(CC1CC1)[N+](=O)[O-]:

C-C: methyl radical, [CH3] + C[C](CC1CC1)[N+](=O)[O-] | 355.2
C-C: C[C](C)[N+](=O)[O-] + [CH2]C1CC1 | 340.9
C-C: [CH2]C(C)(C)[N+](=O)[O-] + [CH]1CC1 | 419.7
C-H: [CH2]C(C)(CC1CC1)[N+](=O)[O-] + hydrogen atom, [H] | 431.5
C-H: CC(C)([CH]C1CC1)[N+](=O)[O-] + hydrogen atom, [H] | 409.3
C-H: CC(C)(C[C]1CC1)[N+](=O)[O-] + hydrogen atom, [H] | 443.0
C-H: CC(C)(CC1[CH]C1)[N+](=O)[O-] + hydrogen atom, [H] | 456.0
C-N: C[C](C)CC1CC1 + O=[N+][O-] | 264.4